Conformers of NC(=O)[C@@H]1CC[C@@H]2C[C@H](/N=C\[C@H]3CCN[C@@H]4CC[C@H]4C3)C[C@H]2C1, calculated (isolated molecules, atoms numbered as in the SMILES, hydrogens last, machine-learned potential, ±0.004 eV)

conformer	shape	ΔE (eV)
1	H24-N1-C2-O3 173°; N1-C2-C4-C5 172°; C8-C9-N10-C11 85°; N10-C11-C12-C13 122°; C2 on C4 axial; C8 on C7 equatorial; C21 on C22 equatorial	0.000
2	H24-N1-C2-O3 172°; N1-C2-C4-C5 171°; C8-C9-N10-C11 110°; N10-C11-C12-C13 149°; C2 on C4 axial; C8 on C7 equatorial; C21 on C22 equatorial	0.007
3	H24-N1-C2-O3 -174°; N1-C2-C4-C5 173°; C8-C9-N10-C11 150°; N10-C11-C12-C13 137°; C2 on C4 axial; C8 on C7 equatorial; C21 on C22 equatorial	0.031
4	H24-N1-C2-O3 176°; N1-C2-C4-C5 -37°; C8-C9-N10-C11 163°; N10-C11-C12-C13 121°; C2 on C4 axial; C8 on C7 equatorial; C21 on C22 equatorial	0.040
5	H24-N1-C2-O3 169°; N1-C2-C4-C5 165°; C8-C9-N10-C11 157°; N10-C11-C12-C13 120°; C2 on C4 axial; C8 on C7 equatorial; C21 on C22 equatorial	0.041